# Vibrations, computed (gas phase, harmonic)

## COC(=O)[C@@]1(C(=O)O)C[C@@](N)(OC)CCCC[C@H]1F, C12H20FNO5

Frequencies (harmonic, cm-1): 63, 67, 83, 96, 108, 121, 139, 151, 154, 177, 184, 208, 221, 240, 248, 257, 291, 299, 340, 356, 368, 389, 394, 401, 426, 442, 450, 508, 534, 571, 596, 615, 692, 713, 748, 778, 785, 811, 831, 849, 868, 879, 923, 932, 957, 987, 1009, 1024, 1056, 1076, 1078, 1092, 1122, 1128, 1151, 1169, 1176, 1182, 1183, 1208, 1221, 1228, 1247, 1258, 1281, 1296, 1315, 1341, 1350, 1374, 1390, 1395, 1404, 1410, 1424, 1440, 1470, 1474, 1484, 1491, 1492, 1494, 1498, 1504, 1510, 1516, 1522, 1530, 1662, 1730, 1828, 3018, 3032, 3046, 3049, 3052, 3063, 3072, 3081, 3082, 3092, 3094, 3131, 3138, 3142, 3146, 3162, 3187, 3395, 3512, 3607
Zero-point energy: 206.7 kcal/mol
Entropy at 298.15 K (vibrations below 60 cm^-1 counted as 60): 579.3 J/(mol K)
Rotational constants (GHz): 0.443, 0.391, 0.340

## COC(=O)[C@@]1(C(=O)O)CC[C@H](C(=O)Nc2ccccc2NN)N1, C14H18N4O5

Frequencies (harmonic, cm-1): 19, 27, 32, 49, 70, 82, 96, 99, 119, 136, 146, 153, 174, 210, 221, 239, 242, 271, 286, 307, 321, 346, 353, 370, 426, 437, 469, 486, 505, 533, 560, 571, 596, 602, 621, 662, 682, 727, 741, 745, 748, 767, 780, 790, 815, 834, 858, 874, 894, 901, 918, 948, 953, 972, 990, 1003, 1005, 1036, 1052, 1068, 1103, 1111, 1128, 1163, 1166, 1172, 1186, 1197, 1206, 1217, 1230, 1240, 1281, 1293, 1294, 1307, 1315, 1329, 1338, 1349, 1358, 1360, 1378, 1450, 1479, 1485, 1486, 1497, 1505, 1508, 1529, 1563, 1584, 1641, 1651, 1686, 1718, 1805, 1827, 3066, 3069, 3072, 3097, 3136, 3154, 3156, 3177, 3186, 3188, 3208, 3231, 3430, 3463, 3488, 3584, 3606, 3769
Zero-point energy: 207.5 kcal/mol
Entropy at 298.15 K (vibrations below 60 cm^-1 counted as 60): 641.5 J/(mol K)
Rotational constants (GHz): 0.536, 0.145, 0.131

## COC(=O)[C@@]1(C(=O)O)CCC[C@@H]2CCC[C@@H](C(N)=O)[C@H]21, C14H21NO5

Frequencies (harmonic, cm-1): 44, 59, 78, 86, 109, 122, 152, 164, 175, 181, 204, 217, 231, 261, 271, 300, 313, 323, 333, 353, 370, 379, 408, 437, 450, 472, 517, 538, 569, 602, 638, 672, 720, 746, 768, 776, 802, 810, 840, 848, 875, 887, 901, 906, 928, 948, 986, 1016, 1029, 1035, 1051, 1063, 1089, 1104, 1112, 1118, 1126, 1140, 1159, 1185, 1189, 1208, 1224, 1232, 1251, 1268, 1274, 1306, 1313, 1322, 1329, 1353, 1356, 1367, 1376, 1381, 1384, 1389, 1398, 1404, 1407, 1438, 1454, 1476, 1490, 1492, 1496, 1496, 1502, 1507, 1510, 1512, 1628, 1707, 1773, 1811, 3006, 3009, 3016, 3034, 3035, 3038, 3046, 3060, 3065, 3071, 3072, 3075, 3082, 3082, 3090, 3134, 3149, 3183, 3345, 3607, 3751
Zero-point energy: 220.1 kcal/mol
Entropy at 298.15 K (vibrations below 60 cm^-1 counted as 60): 573.1 J/(mol K)
Rotational constants (GHz): 0.466, 0.352, 0.301